Reaction enthalpies from bond strengths (computed, gas phase, 298.15 K, bond dissociation enthalpies in kcal/mol, from a machine-learned potential, ±0.5 kcal/mol)

O=C1CC(Cl)CCN1CO + N -> NC1(Cl)CCN(CO)C(=O)C1 + [H][H]; broken C-H in O=C1CC(Cl)CCN1CO 96.6, N-H in N 107.2; formed C-N in NC1(Cl)CCN(CO)C(=O)C1 90.0, H-H in [H][H] 104.1; ΔH 203.8 - 194.1 = 9.7 kcal/mol

O=C1CC(Cl)CCN1Cl + ClCl -> O=C1C(Cl)C(Cl)CCN1Cl + Cl; broken C-H in O=C1CC(Cl)CCN1Cl 94.7, Cl-Cl in ClCl 57.8; formed C-Cl in O=C1C(Cl)C(Cl)CCN1Cl 75.3, H-Cl in Cl 103.0; ΔH 152.5 - 178.3 = -25.8 kcal/mol